Bonds broken and formed, calculated (isolated molecules, 298.15 K, bond dissociation enthalpies in kJ/mol, ±2 kJ/mol)

C=CC1CCC(c2ccccc2)CC1C=C + C → C=CC + C=CC1CCC(c2ccccc2)CC1: ΔH 16.9 kJ/mol
  broken: C-C in C=CC1CCC(c2ccccc2)CC1C=C 417.6, C-H in C 438.0
  formed: C-C in C=CC 423.0, C-H in C=CC1CCC(c2ccccc2)CC1 415.7

CCc1cccc(CN)c1 + Cl → CCc1ccc(Cl)c(CN)c1 + [H][H]: ΔH 57.5 kJ/mol
  broken: C-H in CCc1cccc(CN)c1 471.6, Cl-H in Cl 431.1
  formed: C-Cl in CCc1ccc(Cl)c(CN)c1 409.8, H-H in [H][H] 435.4

C=COC(C)C=C + OO → C=COO + C=CC(C)O: ΔH -6.1 kJ/mol
  broken: O-C in C=COC(C)C=C 214.2, O-O in OO 209.5
  formed: O-O in C=COO 91.3, C-O in C=CC(C)O 338.5